Computed conformers (gas phase, atoms numbered as in the SMILES, hydrogens last, from a machine-learned potential, ±0.1 kcal/mol)

**C#CCCC(OC)(OC)OC**

{"conformer": "1", "shape": "C2-C3-C4-C5 179°; C3-C4-C5-O6 -67°; C4-C5-O6-C7 176°; C4-C5-O8-C9 65°; C4-C5-O10-C11 57°", "energy_above_the_lowest_kcal_per_mol": 0.00}
{"conformer": "2", "shape": "C2-C3-C4-C5 180°; C3-C4-C5-O6 180°; C4-C5-O6-C7 180°; C4-C5-O8-C9 -59°; C4-C5-O10-C11 59°", "energy_above_the_lowest_kcal_per_mol": 0.12}
{"conformer": "3", "shape": "C2-C3-C4-C5 84°; C3-C4-C5-O6 -171°; C4-C5-O6-C7 -58°; C4-C5-O8-C9 -73°; C4-C5-O10-C11 -175°", "energy_above_the_lowest_kcal_per_mol": 1.28}
{"conformer": "4", "shape": "C2-C3-C4-C5 178°; C3-C4-C5-O6 -176°; C4-C5-O6-C7 -172°; C4-C5-O8-C9 -61°; C4-C5-O10-C11 -139°", "energy_above_the_lowest_kcal_per_mol": 1.40}

**C[C@H](CC(=O)[C@H]1CCc2ncoc2N1)c1ncns1**

{"conformer": "1", "shape": "C1-C2-C3-C4 175°; C2-C3-C4-O5 -15°; C3-C4-C6-C7 48°; C1-C2-C15-N16 84°", "energy_above_the_lowest_kcal_per_mol": 0.00}
{"conformer": "2", "shape": "C1-C2-C3-C4 177°; C2-C3-C4-O5 -18°; C3-C4-C6-C7 -87°; C1-C2-C15-N16 78°", "energy_above_the_lowest_kcal_per_mol": 1.18}
{"conformer": "3", "shape": "C1-C2-C3-C4 73°; C2-C3-C4-O5 1°; C3-C4-C6-C7 48°; C1-C2-C15-N16 74°", "energy_above_the_lowest_kcal_per_mol": 1.19}
{"conformer": "4", "shape": "C1-C2-C3-C4 174°; C2-C3-C4-O5 -7°; C3-C4-C6-C7 -113°; C1-C2-C15-N16 82°", "energy_above_the_lowest_kcal_per_mol": 1.72}

**C[C@H](CC(=O)[C@@H]1CCc2ncoc2N1)c1ncns1**

{"conformer": "1", "shape": "C1-C2-C3-C4 175°; C2-C3-C4-O5 -28°; C3-C4-C6-C7 -80°; C1-C2-C15-N16 72°", "energy_above_the_lowest_kcal_per_mol": 0.00}
{"conformer": "2", "shape": "C1-C2-C3-C4 173°; C2-C3-C4-O5 -47°; C3-C4-C6-C7 98°; C1-C2-C15-N16 125°; hydrogen bond N14-H···N16 2.30 Å", "energy_above_the_lowest_kcal_per_mol": 1.15}
{"conformer": "3", "shape": "C1-C2-C3-C4 175°; C2-C3-C4-O5 -7°; C3-C4-C6-C7 -48°; C1-C2-C15-N16 81°", "energy_above_the_lowest_kcal_per_mol": 1.26}
{"conformer": "4", "shape": "C1-C2-C3-C4 177°; C2-C3-C4-O5 -10°; C3-C4-C6-C7 -44°; C1-C2-C15-N16 87°", "energy_above_the_lowest_kcal_per_mol": 1.28}
{"conformer": "5", "shape": "C1-C2-C3-C4 169°; C2-C3-C4-O5 -38°; C3-C4-C6-C7 -71°; C1-C2-C15-N16 65°", "energy_above_the_lowest_kcal_per_mol": 1.49}

**CS(=O)(=O)c1ccc(C#N)cc1Br**

{"conformer": "1", "shape": "C1-S2-C5-C6 -113°", "energy_above_the_lowest_kcal_per_mol": 0.00}
{"conformer": "2", "shape": "C1-S2-C5-C6 -1°", "energy_above_the_lowest_kcal_per_mol": 4.18}

**C=C(C)[C@H](c1ccccc1)C(C)C**

{"conformer": "1", "shape": "C1-C2-C4-C5 -112°; C2-C4-C5-C6 -86°; C2-C4-C11-C12 -53°", "energy_above_the_lowest_kcal_per_mol": 0.00}
{"conformer": "2", "shape": "C1-C2-C4-C5 127°; C2-C4-C5-C6 -47°; C2-C4-C11-C12 -160°", "energy_above_the_lowest_kcal_per_mol": 1.15}
{"conformer": "3", "shape": "C1-C2-C4-C5 -6°; C2-C4-C5-C6 -60°; C2-C4-C11-C12 -174°", "energy_above_the_lowest_kcal_per_mol": 1.90}
{"conformer": "4", "shape": "C1-C2-C4-C5 62°; C2-C4-C5-C6 92°; C2-C4-C11-C12 -55°", "energy_above_the_lowest_kcal_per_mol": 2.06}

**CN(CC(=O)c1csc(CNC(F)(F)F)n1)c1nccnn1**

{"conformer": "1", "shape": "C1-N2-C3-C4 -57°; N2-C3-C4-O5 113°; C3-C4-C6-C7 177°; S8-C9-C10-N11 140°; C9-C10-N11-C12 174°", "energy_above_the_lowest_kcal_per_mol": 0.00}
{"conformer": "2", "shape": "C1-N2-C3-C4 84°; N2-C3-C4-O5 -7°; C3-C4-C6-C7 -178°; S8-C9-C10-N11 -142°; C9-C10-N11-C12 83°", "energy_above_the_lowest_kcal_per_mol": 0.03}
{"conformer": "3", "shape": "C1-N2-C3-C4 -83°; N2-C3-C4-O5 4°; C3-C4-C6-C7 177°; S8-C9-C10-N11 151°; C9-C10-N11-C12 166°", "energy_above_the_lowest_kcal_per_mol": 0.09}
{"conformer": "4", "shape": "C1-N2-C3-C4 82°; N2-C3-C4-O5 -2°; C3-C4-C6-C7 -177°; S8-C9-C10-N11 -67°; C9-C10-N11-C12 -65°", "energy_above_the_lowest_kcal_per_mol": 1.72}
{"conformer": "5", "shape": "C1-N2-C3-C4 -84°; N2-C3-C4-O5 6°; C3-C4-C6-C7 175°; S8-C9-C10-N11 80°; C9-C10-N11-C12 176°", "energy_above_the_lowest_kcal_per_mol": 2.17}